Calculated isomers (isolated molecules, 298.15 K)

**C11H11NO2 (±3 kJ/mol)**

| isomer | enthalpy above the lowest of these (kJ/mol) |
| --- | --- |
| O=[N+]([O-])c1ccc(/C=C/C2CC2)cc1 | 416 |
| C=Cc1cccc(/C=C/C[N+](=O)[O-])c1 | 382 |
| C#Cc1cccc(OCNC(C)=O)c1 | 181 |
| O[C@@H](Cc1ccncc1)c1ccco1 | 121 |
| NC(=O)C/C=C/c1cccc(C=O)c1 | 38 |
| CC(=O)Oc1c[nH]c2cc(C)ccc12 | 0 |

**C9H9FSi (±2 kJ/mol)**

| isomer | enthalpy above the lowest of these (kJ/mol) |
| --- | --- |
| Fc1ccc(C#CC[SiH3])cc1 | 33 |
| Fc1ccc(CC#C[SiH3])cc1 | 24 |
| C#C[SiH2]Cc1ccc(F)cc1 | 0 |

**C7H10O3 (±1.9 kJ/mol)**

| isomer | enthalpy above the lowest of these (kJ/mol) |
| --- | --- |
| C=C/C=C(\O)C(=O)COC | 60 |
| O=C(CO)C(=O)C1CCC1 | 33 |
| O=C(CCO)C(=O)C1CC1 | 24 |
| C=CCC(=O)C(=O)CCO | 14 |
| C=C(C)C(=O)C(=O)CCO | 0 |

**C7H19N3O2S2Si (±1 kJ/mol)**

| isomer | enthalpy above the lowest of these (kJ/mol) |
| --- | --- |
| CSC[Si](C)(C)[C@@H]1C[C@]1(NN)S(N)(=O)=O | 4 |
| CSC[Si](C)(C)[C@@H]1C[C@@]1(NN)S(N)(=O)=O | 0 |